## Arch cut from silicon, H76Si63, heated, 1.5 ps at each temperature, calculated

| temperature (K) | bonds left from before heating | pieces | outcome |
| --- | --- | --- | --- |
| 300 | 100% | 1 | holds its shape |
| 700 | 100% | 1 | holds its shape |
| 1100 | 100% | 1 | holds its shape |
| 1600 | 100% | 1 | holds its shape |
| 2200 | 100% | 1 | holds its shape |

* * *

## Bracelet cut from silver, Ag38

Root-mean-square spreads of the atoms along three axes (Å): as cut 6.0 × 4.6 × 1.2, relaxed 3.0 × 2.4 × 1.8

Energy released: 21.9 eV, error not measured

* * *

## Bridge cut from magnesium oxide, Mg24O24, heated, 1.5 ps at each temperature

temperature (K),bonds left from before heating,pieces,outcome
300,100%,1,bends but holds
700,95%,1,bends but holds
1100,94%,1,bends but holds
1600,94%,1,folds up
2200,91%,1,bends but holds

Relaxed (Å):
Mg (-8.31, -2.97, 1.37); O (-7.27, -3.10, 2.87); Mg (-6.21, -2.65, 4.33); O (-5.08, -2.88, 5.81); Mg (-5.27, -2.21, 7.61); O (-8.49, -1.19, 1.10); Mg (-7.43, -0.97, 2.63); O (-6.35, -0.71, 4.12); Mg (-5.24, -0.23, 5.55); O (-5.47, -0.32, 7.47); Mg (-3.19, -2.38, 5.99); O (-3.41, -2.21, 8.03); O (-3.31, -0.38, 5.67); Mg (-3.55, -0.19, 7.72); O (-1.27, -2.32, 6.18); Mg (-1.49, -2.12, 8.16); Mg (-1.42, -0.24, 6.00); O (-1.65, 0.11, 7.93); O (2.69, -2.10, 0.39); Mg (1.23, -2.27, 1.59); O (0.56, -2.39, 3.34); Mg (0.41, -2.39, 5.24); O (0.07, -1.83, 9.19); Mg (2.25, -0.17, 0.34); O (0.74, -0.34, 1.43); Mg (0.28, -0.46, 3.22); O (0.26, -0.04, 5.07); Mg (-0.03, 0.06, 8.89); O (1.92, -2.13, 6.39); Mg (1.80, -1.82, 8.41); Mg (1.83, -0.06, 6.21); O (1.70, 0.29, 8.17); Mg (3.79, -2.50, 6.71); O (3.73, -1.69, 8.42); Mg (3.61, 2.24, 1.25); O (4.43, 2.12, 2.92); Mg (4.48, 1.55, 4.69); O (3.68, 0.60, 6.14); Mg (3.66, 0.22, 8.20); Mg (4.43, -1.57, 0.80); O (5.69, -1.50, 2.15); Mg (5.87, -1.71, 3.99); O (5.35, -2.21, 5.72); O (4.07, 0.40, 0.76); Mg (5.35, 0.44, 2.43); O (5.88, 0.22, 4.38); Mg (5.52, -0.35, 6.24); O (5.55, 0.79, 7.86)

* * *

## Castle cut from table salt, Na21Cl21

Root-mean-square spreads of the atoms along three axes (Å): as cut 4.5 × 4.3 × 2.9, relaxed 4.0 × 2.9 × 1.7

Energy released: 12.4 eV, ±2%

* * *

## Dumbbell cut from silicon, H52Si57, heated, 1.5 ps at each temperature

temperature (K),bonds left from before heating,pieces,outcome
300,100%,1,holds its shape
700,100%,1,holds its shape
1100,100%,1,holds its shape
1600,100%,1,holds its shape
2200,100%,1,holds its shape

* * *

## Six-legged bug cut from lithium fluoride, Li20F20

Root-mean-square spreads of the atoms along three axes (Å): as cut 3.3 × 3.0 × 1.2, relaxed 3.8 × 1.9 × 1.1

Energy released: 27.0 eV, ±2%

As cut (Å):
F -5.89 -3.93 -3.90
Li -5.86 -3.91 -1.96
F -5.90 -1.96 -1.97
Li -5.88 -1.98 0.01
F -5.87 1.98 -1.95
Li -5.91 1.96 -0.01
F -5.89 3.93 -3.91
Li -5.90 3.88 -2.00
Li -3.89 -1.95 -1.95
F -3.95 -1.95 -0.00
F -3.90 1.97 -0.02
F -1.96 -1.92 -1.96
Li -1.97 -1.96 -0.04
Li -1.94 0.00 -1.96
F -1.94 0.00 0.02
F -1.99 1.96 -1.95
Li -1.97 1.97 -0.01
F -0.01 -5.93 0.01
Li 0.01 -3.91 0.03
Li 0.01 -1.97 -1.96
F 0.01 -1.96 -0.00
F 0.00 -0.03 -1.95
Li -0.03 -0.00 0.01
F 0.03 0.02 1.96
Li -0.04 1.98 -1.99
F -0.01 1.96 0.01
Li -0.03 3.94 0.02
Li 0.03 5.91 -1.98
F 0.01 5.88 0.01
Li -0.04 7.85 -3.92
F 0.02 7.85 -1.98
Li 1.95 -1.96 -0.02
Li 1.97 -0.01 -1.97
F 1.97 0.00 0.02
Li 2.00 1.94 0.01
F 3.92 -1.99 0.00
F 3.94 0.02 -1.98
Li 3.92 0.01 -0.01
F 3.94 2.02 0.01
Li 3.94 3.89 0.01

Relaxed (Å):
F -4.45 -4.66 -1.88
Li -5.86 -5.62 -1.54
F -5.95 -5.51 0.14
Li -4.52 -4.53 0.03
F -1.75 4.41 -2.84
Li -2.67 2.96 -2.30
F -1.03 7.59 -3.11
Li -1.58 6.01 -3.37
Li -3.04 -3.67 -2.25
F -3.23 -3.36 0.43
F -2.03 2.91 -0.64
F -2.99 -1.86 -2.00
Li -3.35 -1.70 -0.23
Li -2.54 -0.07 -2.03
F -2.73 0.00 -0.12
F -2.74 1.36 -3.08
Li -2.32 1.71 0.58
F -1.34 -3.91 -1.75
Li -1.50 -3.67 0.01
Li -1.02 -2.11 -1.87
F -0.62 -2.09 0.12
F -0.67 -0.46 -2.53
Li -1.07 -0.33 0.64
F -1.13 1.13 1.77
Li -1.01 1.11 -3.43
F 0.07 2.16 -2.57
Li -0.52 3.57 -1.60
Li 1.14 5.84 -0.21
F 0.97 4.21 -0.73
Li -0.02 8.12 -1.86
F 0.85 7.46 -0.57
Li 1.15 -1.47 0.26
Li 0.87 0.73 -1.80
F 0.52 0.24 -0.03
Li 0.57 1.50 1.35
F 2.77 -1.15 0.62
F 2.56 1.29 -1.46
Li 2.82 0.55 0.19
F 2.19 2.11 1.05
Li 2.11 2.80 -0.62